## Conformers (computed, gas phase, atoms numbered as in the SMILES, hydrogens last, machine-learned potential, ±0.004 eV)

### O=CC/C(O)=C/c1ccco1

conformer	shape	relative energy (eV)
1	O1-C2-C3-C4 136°; C2-C3-C4-O5 70°; C3-C4-O5-H15 -177°; C4-C6-C7-C8 -180°	0.000
2	O1-C2-C3-C4 -149°; C2-C3-C4-O5 63°; C3-C4-O5-H15 -179°; C4-C6-C7-C8 179°	0.013
3	O1-C2-C3-C4 10°; C2-C3-C4-O5 75°; C3-C4-O5-H15 -176°; C4-C6-C7-C8 -180°	0.049
4	O1-C2-C3-C4 1°; C2-C3-C4-O5 178°; C3-C4-O5-H15 180°; C4-C6-C7-C8 179°	0.071
5	O1-C2-C3-C4 -27°; C2-C3-C4-O5 48°; C3-C4-O5-H15 -30°; C4-C6-C7-C8 2°; hydrogen bond O5-H···O1 1.90 Å	0.086

### O=CC/C(O)=C\c1ccco1

conformer	shape	relative energy (eV)
1	O1-C2-C3-C4 -13°; C2-C3-C4-O5 42°; C3-C4-O5-H15 -34°; C4-C6-C7-C8 179°; hydrogen bond O5-H···O1 1.87 Å	0.000
2	O1-C2-C3-C4 126°; C2-C3-C4-O5 85°; C3-C4-O5-H15 -176°; C4-C6-C7-C8 26°	0.039
3	O1-C2-C3-C4 13°; C2-C3-C4-O5 -38°; C3-C4-O5-H15 31°; C4-C6-C7-C8 30°; hydrogen bond O5-H···O1 1.86 Å	0.042
4	O1-C2-C3-C4 -140°; C2-C3-C4-O5 93°; C3-C4-O5-H15 -177°; C4-C6-C7-C8 -172°	0.065

### O=[N+]([O-])/C=C(/O)CC1CCC1

conformer	shape	relative energy (eV)
1	O1-N2-C4-C5 174°; C4-C5-O6-H13 -2°; C4-C5-C7-C8 85°; C5-C7-C8-C9 171°	0.000
2	O1-N2-C4-C5 -3°; C4-C5-O6-H13 -2°; C4-C5-C7-C8 102°; C5-C7-C8-C9 -70°	0.008
3	O1-N2-C4-C5 -12°; C4-C5-O6-H13 180°; C4-C5-C7-C8 91°; C5-C7-C8-C9 67°	0.026
4	O1-N2-C4-C5 -4°; C4-C5-O6-H13 -1°; C4-C5-C7-C8 91°; C5-C7-C8-C9 55°	0.035
5	O1-N2-C4-C5 -9°; C4-C5-O6-H13 178°; C4-C5-C7-C8 105°; C5-C7-C8-C9 -70°	0.036